**Calculated reaction energies (gas phase, 298.15 K, from a machine-learned potential, ±0.7 kcal/mol)**

reaction: type; heat of reaction (kcal/mol); ΔG (kcal/mol)
CN(C)CC=CC(=O)CC(=O)O + CN ⇌ CNC(=O)CC(=O)C=CCN(C)C + O: condensation of the acid with methylamine; -8.8; -8.2
CN(C)CC=CC(=O)CC(=O)O + Cl ⇌ CN(C)CCC(Cl)C(=O)CC(=O)O: addition of hydrogen chloride to the C=C bond; -12.8; -1.2